# Bond lengths and angles, computed (gas phase, atoms numbered as in the SMILES, hydrogens last)

## COc1cnccn1

bond: length (Å)
- C1-O2: 1.427
- O2-C3: 1.341
- C3:C4: 1.409
- C4:N5: 1.318
- N5:C6: 1.346
- C6:C7: 1.377
- C7:N8: 1.345
- N8:C3: 1.315

angle: value (degrees)
- C1-O2-C3: 116.0
- O2-C3-C4: 116.7
- O2-C3-N8: 120.7
- C4-C3-N8: 122.6
- C3-C4-N5: 121.3
- C4-N5-C6: 116.5
- N5-C6-C7: 121.6
- C6-C7-N8: 122.3
- C7-N8-C3: 115.7

## C=CC[C@H]1N[C@@H]1CCl

bond: length (Å)
- C1=C2: 1.333
- C2-C3: 1.498
- C3-C4: 1.515
- C4-N5: 1.470
- N5-C6: 1.473
- C6-C7: 1.494
- C7-Cl8: 1.790
- C6-C4: 1.473

angle: value (degrees)
- C1-C2-C3: 123.7
- C2-C3-C4: 113.9
- C3-C4-N5: 120.3
- C3-C4-C6: 122.5
- N5-C4-C6: 60.1
- C4-N5-C6: 60.0
- N5-C6-C7: 114.1
- N5-C6-C4: 59.9
- C7-C6-C4: 120.3
- C6-C7-Cl8: 110.3